Computed electron affinities of radicals (isolated molecules, 298.15 K, machine-learned potential, ±1.9 kJ/mol):

| radical | anion | electron affinity (kJ/mol) |
| --- | --- | --- |
| N#C[C]1COC(Cl)C1 | N#C[C-]1COC(Cl)C1 | 184.4 |